Calculated geometry of C=CCN(C)C(=O)CC(F)(F)F, C7H10F3NO (gas phase, Å, at the energy minimum)

Rotational constants (GHz): 1.423, 0.622, 0.539

22
C=CCN(C)C(=O)CC(F)(F)F
C -1.6898 -1.8338 0.5231
C -1.9093 -0.9147 -0.4138
C -1.1725 0.3918 -0.5270
N -0.2680 0.6634 0.5717
C -0.8463 1.3223 1.7298
C 1.0079 0.2006 0.6520
O 1.7165 0.3646 1.6305
C 1.5591 -0.5624 -0.5469
C 2.2954 0.3280 -1.5157
F 1.4906 1.2593 -2.0555
F 2.7882 -0.3942 -2.5302
F 3.3119 0.9695 -0.9487
H -0.9504 -1.6852 1.2990
H -2.2511 -2.7558 0.5391
H -2.6607 -1.0894 -1.1756
H -1.8946 1.2103 -0.5602
H -0.6407 0.4386 -1.4756
H -1.1800 2.3238 1.4589
H -0.0891 1.3878 2.5024
H -1.6999 0.7530 2.0991
H 2.2827 -1.2711 -0.1539
H 0.7999 -1.1063 -1.1027